Conformers, calculated (isolated molecules, atoms numbered as in the SMILES, hydrogens last, ±0.1 kcal/mol):

CS(=O)(=O)[C@@H]1C=CCC[C@H]1C#N:

conformer  shape              energy above the lowest (kcal/mol)
1          C1-S2-C5-C6 -164°  0.00
2          C1-S2-C5-C6 -59°   0.01
3          C1-S2-C5-C6 57°    0.89
4          C1-S2-C5-C6 56°    2.46
5          C1-S2-C5-C6 -65°   2.99

CS(=O)(=O)[C@@H]1C=CCC[C@@H]1CCl:

conformer  shape                                   energy above the lowest (kcal/mol)
1          C1-S2-C5-C6 -48°; C9-C10-C11-Cl12 70°   0.00
2          C1-S2-C5-C6 -72°; C9-C10-C11-Cl12 55°   0.39
3          C1-S2-C5-C6 -52°; C9-C10-C11-Cl12 171°  0.51
4          C1-S2-C5-C6 66°; C9-C10-C11-Cl12 67°    0.57
5          C1-S2-C5-C6 -180°; C9-C10-C11-Cl12 59°  0.89

CS(=O)(=O)[C@@H]1C=CCC[C@@H]1Cl:

conformer  shape              energy above the lowest (kcal/mol)
1          C1-S2-C5-C6 53°    0.00
2          C1-S2-C5-C6 -160°  1.21
3          C1-S2-C5-C6 -76°   3.20
4          C1-S2-C5-C6 -39°   3.97
5          C1-S2-C5-C6 80°    4.06

CS(=O)(=O)[C@@H]1C=CCC[C@H]1Cl:

conformer  shape              energy above the lowest (kcal/mol)
1          C1-S2-C5-C6 -59°   0.00
2          C1-S2-C5-C6 -161°  0.11
3          C1-S2-C5-C6 -163°  0.29
4          C1-S2-C5-C6 58°    0.61
5          C1-S2-C5-C6 55°    2.86